Bonds broken and formed, calculated (isolated molecules, 298.15 K, bond dissociation enthalpies in kJ/mol, ±2 kJ/mol)

BrC1COC(Cc2ccccc2)C1 + ClCl → ClC(c1ccccc1)C1CC(Br)CO1 + Cl: ΔH -121.1 kJ/mol
  broken: C-H in BrC1COC(Cc2ccccc2)C1 383.0, Cl-Cl in ClCl 242.0
  formed: C-Cl in ClC(c1ccccc1)C1CC(Br)CO1 315.0, H-Cl in Cl 431.1

C#CC1CC(C(C)C)CO1 + Cl → CCl + C#CC1CC(CC)CO1: ΔH 38.7 kJ/mol
  broken: C-C in C#CC1CC(C(C)C)CO1 370.3, Cl-H in Cl 431.1
  formed: C-Cl in CCl 349.7, C-H in C#CC1CC(CC)CO1 413.0

C#CC1CC(C=C)CO1 + Br → C=CBr + C#CC1CCCO1: ΔH 33.5 kJ/mol
  broken: C-C in C#CC1CC(C=C)CO1 413.3, Br-H in Br 364.7
  formed: C-Br in C=CBr 333.9, C-H in C#CC1CCCO1 410.6

C#CC1CC(CO)CO1 + ClCl → Cl + C#CC1CC(CO)C(Cl)O1: ΔH -142.1 kJ/mol
  broken: H-C in C#CC1CC(CO)CO1 393.8, Cl-Cl in ClCl 242.0
  formed: H-Cl in Cl 431.1, C-Cl in C#CC1CC(CO)C(Cl)O1 346.8